Conformers, calculated (gas phase, atoms numbered as in the SMILES, hydrogens last, machine-learned potential, ±0.4 kJ/mol):

N#C[C@@](O)(CCCl)C(F)F

{"conformer": "1", "shape": "C2-C3-O4-H11 77°; C2-C3-C5-C6 -47°; C3-C5-C6-Cl7 -64°; C2-C3-C8-F9 -173°", "relative_energy_kj_per_mol": 0.0}
{"conformer": "2", "shape": "C2-C3-O4-H11 -58°; C2-C3-C5-C6 -60°; C3-C5-C6-Cl7 -179°; C2-C3-C8-F9 62°", "relative_energy_kj_per_mol": 1.7}
{"conformer": "3", "shape": "C2-C3-O4-H11 -71°; C2-C3-C5-C6 45°; C3-C5-C6-Cl7 71°; C2-C3-C8-F9 -175°", "relative_energy_kj_per_mol": 4.8}
{"conformer": "4", "shape": "C2-C3-O4-H11 -60°; C2-C3-C5-C6 -171°; C3-C5-C6-Cl7 -80°; C2-C3-C8-F9 60°", "relative_energy_kj_per_mol": 5.0}
{"conformer": "5", "shape": "C2-C3-O4-H11 -61°; C2-C3-C5-C6 51°; C3-C5-C6-Cl7 -176°; C2-C3-C8-F9 64°", "relative_energy_kj_per_mol": 7.6}

N#C[C@@H](O)/C=C/CCl

{"conformer": "1", "shape": "C2-C3-O4-H10 70°; C2-C3-C5-C6 -4°; C5-C6-C7-Cl8 0°", "relative_energy_kj_per_mol": 0.0}
{"conformer": "2", "shape": "C2-C3-O4-H10 69°; C2-C3-C5-C6 -7°; C5-C6-C7-Cl8 115°", "relative_energy_kj_per_mol": 0.1}
{"conformer": "3", "shape": "C2-C3-O4-H10 67°; C2-C3-C5-C6 -1°; C5-C6-C7-Cl8 -116°", "relative_energy_kj_per_mol": 1.1}
{"conformer": "4", "shape": "C2-C3-O4-H10 59°; C2-C3-C5-C6 -133°; C5-C6-C7-Cl8 118°", "relative_energy_kj_per_mol": 4.5}
{"conformer": "5", "shape": "C2-C3-O4-H10 -59°; C2-C3-C5-C6 -125°; C5-C6-C7-Cl8 117°", "relative_energy_kj_per_mol": 4.8}

N#C[C@@H](O)/C=C\CCl

{"conformer": "1", "shape": "C2-C3-O4-H10 70°; C2-C3-C5-C6 -43°; C5-C6-C7-Cl8 -69°", "relative_energy_kj_per_mol": 0.0}
{"conformer": "2", "shape": "C2-C3-O4-H10 68°; C2-C3-C5-C6 -137°; C5-C6-C7-Cl8 86°", "relative_energy_kj_per_mol": 1.4}
{"conformer": "3", "shape": "C2-C3-O4-H10 -176°; C2-C3-C5-C6 141°; C5-C6-C7-Cl8 73°", "relative_energy_kj_per_mol": 1.7}
{"conformer": "4", "shape": "C2-C3-O4-H10 -59°; C2-C3-C5-C6 90°; C5-C6-C7-Cl8 120°", "relative_energy_kj_per_mol": 2.6}
{"conformer": "5", "shape": "C2-C3-O4-H10 172°; C2-C3-C5-C6 -102°; C5-C6-C7-Cl8 -92°", "relative_energy_kj_per_mol": 4.7}

NCc1cccnc1C(F)(F)F

{"conformer": "1", "shape": "H13-N1-C2-C3 54°; N1-C2-C3-C4 -87°; N7-C8-C9-F10 -113°", "relative_energy_kj_per_mol": 0.0}
{"conformer": "2", "shape": "H13-N1-C2-C3 -69°; N1-C2-C3-C4 -76°; N7-C8-C9-F10 129°", "relative_energy_kj_per_mol": 0.2}
{"conformer": "3", "shape": "H13-N1-C2-C3 173°; N1-C2-C3-C4 114°; N7-C8-C9-F10 154°", "relative_energy_kj_per_mol": 9.7}

CC[C@@H](C#N)CC1CC1

{"conformer": "1", "shape": "C1-C2-C3-C4 60°; C2-C3-C6-C7 176°; C3-C6-C7-C8 -81°", "relative_energy_kj_per_mol": 0.0}
{"conformer": "2", "shape": "C1-C2-C3-C4 60°; C2-C3-C6-C7 174°; C3-C6-C7-C8 157°", "relative_energy_kj_per_mol": 1.3}
{"conformer": "3", "shape": "C1-C2-C3-C4 62°; C2-C3-C6-C7 -62°; C3-C6-C7-C8 161°", "relative_energy_kj_per_mol": 2.7}
{"conformer": "4", "shape": "C1-C2-C3-C4 63°; C2-C3-C6-C7 -59°; C3-C6-C7-C8 -83°", "relative_energy_kj_per_mol": 3.2}
{"conformer": "5", "shape": "C1-C2-C3-C4 171°; C2-C3-C6-C7 178°; C3-C6-C7-C8 -83°", "relative_energy_kj_per_mol": 3.5}

Br[C@@H](CCc1ccccc1)c1cccs1

{"conformer": "1", "shape": "Br1-C2-C3-C4 -176°; C2-C3-C4-C5 59°; C3-C4-C5-C6 66°; Br1-C2-C11-C12 107°", "relative_energy_kj_per_mol": 0.0}
{"conformer": "2", "shape": "Br1-C2-C3-C4 -63°; C2-C3-C4-C5 -58°; C3-C4-C5-C6 -74°; Br1-C2-C11-C12 104°", "relative_energy_kj_per_mol": 0.6}
{"conformer": "3", "shape": "Br1-C2-C3-C4 -173°; C2-C3-C4-C5 60°; C3-C4-C5-C6 69°; Br1-C2-C11-C12 -78°", "relative_energy_kj_per_mol": 3.0}
{"conformer": "4", "shape": "Br1-C2-C3-C4 -174°; C2-C3-C4-C5 180°; C3-C4-C5-C6 90°; Br1-C2-C11-C12 109°", "relative_energy_kj_per_mol": 4.2}
{"conformer": "5", "shape": "Br1-C2-C3-C4 -65°; C2-C3-C4-C5 -178°; C3-C4-C5-C6 87°; Br1-C2-C11-C12 105°", "relative_energy_kj_per_mol": 6.0}